Conformers of OCC[C@@H]1CC[C@@H]2C[C@@H](S)N[C@]23OCC[C@@H]13, calculated (gas phase, atoms numbered as in the SMILES, hydrogens last, ±0.4 kJ/mol)

| conformer | shape | relative energy (kJ/mol) |
| --- | --- | --- |
| 1 | H17-O1-C2-C3 -61°; O1-C2-C3-C4 -56°; C2-C3-C4-C5 -59°; C8-C9-S10-H31 -70° | 0.0 |
| 2 | H17-O1-C2-C3 -178°; O1-C2-C3-C4 -177°; C2-C3-C4-C5 -62°; C8-C9-S10-H31 -70° | 0.1 |
| 3 | H17-O1-C2-C3 -69°; O1-C2-C3-C4 65°; C2-C3-C4-C5 -168°; C8-C9-S10-H31 66° | 1.6 |
| 4 | H17-O1-C2-C3 -61°; O1-C2-C3-C4 -176°; C2-C3-C4-C5 -166°; C8-C9-S10-H31 67° | 2.6 |
| 5 | H17-O1-C2-C3 -180°; O1-C2-C3-C4 -59°; C2-C3-C4-C5 -60°; C8-C9-S10-H31 178° | 3.5 |